Conformers, computed (gas phase, atoms numbered as in the SMILES, hydrogens last, from a machine-learned potential, ±0.1 kcal/mol):

C=C[C@@H](F)CCO

conformer,shape,ΔE (kcal/mol)
1,C1-C2-C3-F4 -4°; C2-C3-C5-C6 -180°; C3-C5-C6-O7 75°; C5-C6-O7-H16 -51°,0.00
2,C1-C2-C3-F4 -1°; C2-C3-C5-C6 -61°; C3-C5-C6-O7 74°; C5-C6-O7-H16 -70°,0.10
3,C1-C2-C3-F4 128°; C2-C3-C5-C6 66°; C3-C5-C6-O7 60°; C5-C6-O7-H16 179°,0.46
4,C1-C2-C3-F4 123°; C2-C3-C5-C6 176°; C3-C5-C6-O7 -63°; C5-C6-O7-H16 -70°,0.70
5,C1-C2-C3-F4 -132°; C2-C3-C5-C6 -180°; C3-C5-C6-O7 -64°; C5-C6-O7-H16 172°,0.89

CC(=O)OC(CCO)CCO

conformer,shape,ΔE (kcal/mol)
1,C1-C2-O4-C5 176°; C2-O4-C5-C6 99°; O4-C5-C6-C7 -85°; C5-C6-C7-O8 69°; C6-C7-O8-H20 -80°; hydrogen bond O8-H···O3 1.96 Å,0.00
2,C1-C2-O4-C5 180°; C2-O4-C5-C6 -81°; O4-C5-C6-C7 -61°; C5-C6-C7-O8 -77°; C6-C7-O8-H20 -176°; hydrogen bond O11-H···O8 1.95 Å,0.13
3,C1-C2-O4-C5 179°; C2-O4-C5-C6 -155°; O4-C5-C6-C7 106°; C5-C6-C7-O8 65°; C6-C7-O8-H20 -175°; hydrogen bond O11-H···O8 1.98 Å,0.57
4,C1-C2-O4-C5 178°; C2-O4-C5-C6 -160°; O4-C5-C6-C7 59°; C5-C6-C7-O8 -78°; C6-C7-O8-H20 45°,0.89
5,C1-C2-O4-C5 -178°; C2-O4-C5-C6 -82°; O4-C5-C6-C7 178°; C5-C6-C7-O8 -51°; C6-C7-O8-H20 -55°,1.25

C1=C[C@@H](Oc2ccccc2)CCC1

conformer,shape,ΔE (kcal/mol)
1,C2-C3-O4-C5 -79°; C3-O4-C5-C6 -176°,0.00
2,C2-C3-O4-C5 -158°; C3-O4-C5-C6 -2°,0.08
3,C2-C3-O4-C5 -162°; C3-O4-C5-C6 4°,0.40
4,C2-C3-O4-C5 62°; C3-O4-C5-C6 -8°,2.40
5,C2-C3-O4-C5 73°; C3-O4-C5-C6 103°,3.34

CO[C@@H]1N[C@H]1C

conformer,shape,ΔE (kcal/mol)
1,C1-O2-C3-N4 -74°,0.00
2,C1-O2-C3-N4 160°,0.89
3,C1-O2-C3-N4 156°,1.90

ClCCCCCCc1ccccc1

conformer,shape,ΔE (kcal/mol)
1,Cl1-C2-C3-C4 180°; C2-C3-C4-C5 -178°; C3-C4-C5-C6 179°; C4-C5-C6-C7 -179°; C5-C6-C7-C8 -64°,0.00
2,Cl1-C2-C3-C4 62°; C2-C3-C4-C5 61°; C3-C4-C5-C6 177°; C4-C5-C6-C7 -179°; C5-C6-C7-C8 -61°,0.02
3,Cl1-C2-C3-C4 177°; C2-C3-C4-C5 54°; C3-C4-C5-C6 58°; C4-C5-C6-C7 -175°; C5-C6-C7-C8 64°,0.20
4,Cl1-C2-C3-C4 -179°; C2-C3-C4-C5 -180°; C3-C4-C5-C6 -174°; C4-C5-C6-C7 -64°; C5-C6-C7-C8 -60°,0.27
5,Cl1-C2-C3-C4 60°; C2-C3-C4-C5 60°; C3-C4-C5-C6 179°; C4-C5-C6-C7 -64°; C5-C6-C7-C8 -59°,0.33

NCCC(=O)c1cccc(-c2ccccc2)c1

conformer,shape,ΔE (kcal/mol)
1,H18-N1-C2-C3 -73°; N1-C2-C3-C4 67°; C2-C3-C4-O5 4°; C3-C4-C6-C7 0°; C9-C10-C11-C12 38°,0.00
2,H18-N1-C2-C3 -73°; N1-C2-C3-C4 69°; C2-C3-C4-O5 -1°; C3-C4-C6-C7 -175°; C9-C10-C11-C12 -140°,0.00
3,H18-N1-C2-C3 -74°; N1-C2-C3-C4 66°; C2-C3-C4-O5 5°; C3-C4-C6-C7 177°; C9-C10-C11-C12 -40°,0.06
4,H18-N1-C2-C3 -58°; N1-C2-C3-C4 -66°; C2-C3-C4-O5 -4°; C3-C4-C6-C7 -178°; C9-C10-C11-C12 -140°,0.77
5,H18-N1-C2-C3 60°; N1-C2-C3-C4 -66°; C2-C3-C4-O5 -2°; C3-C4-C6-C7 1°; C9-C10-C11-C12 -143°,0.77